Deprotonation enthalpies (computed, gas phase, 298.15 K, machine-learned potential, ±1.9 kJ/mol)

C#CC=CC:

{"ion_formed": "[C-]#CC=CC", "atom": "C", "deprotonation_enthalpy_kj_per_mol": 1568}

C#CC=CCC(=O)OC:

{"ion_formed": "C#CC=C[CH-]C(=O)OC", "atom": "C", "deprotonation_enthalpy_kj_per_mol": 1448}
{"ion_formed": "[C-]#CC=CCC(=O)OC", "atom": "C", "deprotonation_enthalpy_kj_per_mol": 1543}

C#CC=CCC(C)=O:

{"ion_formed": "C#CC=C[CH-]C(C)=O", "atom": "C", "deprotonation_enthalpy_kj_per_mol": 1439}
{"ion_formed": "C#CC=CCC([CH2-])=O", "atom": "C", "deprotonation_enthalpy_kj_per_mol": 1514}
{"ion_formed": "[C-]#CC=CCC(C)=O", "atom": "C", "deprotonation_enthalpy_kj_per_mol": 1527}

C#CC=CCC1CC1:

{"ion_formed": "[C-]#CC=CCC1CC1", "atom": "C", "deprotonation_enthalpy_kj_per_mol": 1558}